## Vibrations, calculated (gas phase, harmonic)

### COC(=O)[C@@H]1CCC[C@H]([N+](=O)[O-])[C@]1(Cl)OCCOC(F)(F)F, C11H15ClF3NO6

Vibrational wavenumbers, cm⁻¹: 14, 20, 32, 46, 77, 79, 111, 114, 120, 129, 155, 171, 184, 197, 208, 219, 227, 273, 276, 308, 317, 352, 354, 376, 412, 419, 440, 443, 490, 502, 576, 601, 611, 627, 655, 662, 697, 740, 750, 804, 838, 853, 854, 866, 911, 924, 932, 968, 985, 1010, 1039, 1067, 1101, 1107, 1112, 1131, 1142, 1159, 1186, 1189, 1197, 1205, 1222, 1265, 1272, 1283, 1289, 1306, 1312, 1325, 1328, 1335, 1342, 1371, 1379, 1399, 1406, 1415, 1422, 1457, 1477, 1488, 1493, 1497, 1497, 1506, 1507, 1515, 1617, 1781, 3058, 3060, 3065, 3066, 3068, 3069, 3072, 3104, 3116, 3123, 3135, 3144, 3146, 3154, 3183
Zero-point energy: 175.3 kcal/mol
Entropy at 298.15 K (vibrations below 60 cm^-1 counted as 60): 635.6 J/(mol K)
Rotational constants (GHz): 0.393, 0.163, 0.152

### C=C(C)COC(=O)CCOC, C8H14O3

Vibrational wavenumbers, cm⁻¹: 15, 39, 57, 68, 108, 124, 166, 193, 218, 242, 272, 321, 344, 397, 440, 510, 565, 598, 696, 727, 841, 866, 923, 929, 976, 999, 1012, 1039, 1046, 1064, 1086, 1105, 1174, 1187, 1206, 1238, 1262, 1273, 1290, 1326, 1386, 1412, 1421, 1432, 1459, 1465, 1481, 1485, 1500, 1503, 1508, 1510, 1525, 1714, 1796, 2994, 3000, 3036, 3043, 3055, 3055, 3064, 3103, 3117, 3131, 3135, 3143, 3146, 3236
Zero-point energy: 134.1 kcal/mol
Entropy at 298.15 K (vibrations below 60 cm^-1 counted as 60): 477.7 J/(mol K)
Rotational constants (GHz): 2.470, 0.441, 0.415

### F/C=N/CF, C2H3F2N

Vibrational wavenumbers, cm⁻¹: 204, 222, 287, 483, 685, 966, 1020, 1093, 1110, 1204, 1296, 1376, 1424, 1516, 1772, 3084, 3140, 3192
Zero-point energy: 34.4 kcal/mol
Entropy at 298.15 K (vibrations below 60 cm^-1 counted as 60): 298.9 J/(mol K)
Rotational constants (GHz): 17.545, 2.783, 2.439

### F/C=N\CF, C2H3F2N

Vibrational wavenumbers, cm⁻¹: 60, 189, 455, 466, 747, 922, 998, 1093, 1104, 1121, 1294, 1374, 1439, 1509, 1770, 3060, 3118, 3233
Zero-point energy: 34.2 kcal/mol
Entropy at 298.15 K (vibrations below 60 cm^-1 counted as 60): 306.9 J/(mol K)
Rotational constants (GHz): 18.922, 2.724, 2.418

### CC(C)[C@@H]1CCC[C@@H](C)N1, C9H19N

Vibrational wavenumbers, cm⁻¹: 67, 108, 165, 190, 221, 230, 248, 263, 295, 326, 379, 406, 449, 464, 505, 562, 633, 780, 787, 822, 872, 890, 907, 934, 956, 974, 982, 998, 1022, 1071, 1083, 1092, 1103, 1168, 1170, 1181, 1220, 1223, 1242, 1304, 1318, 1344, 1355, 1365, 1375, 1382, 1391, 1394, 1406, 1411, 1416, 1425, 1478, 1486, 1491, 1495, 1500, 1503, 1511, 1511, 1518, 1521, 2920, 2991, 3029, 3030, 3030, 3033, 3035, 3041, 3043, 3076, 3085, 3092, 3103, 3104, 3105, 3108, 3119, 3128, 3500
Zero-point energy: 170.8 kcal/mol
Entropy at 298.15 K (vibrations below 60 cm^-1 counted as 60): 420.2 J/(mol K)
Rotational constants (GHz): 2.200, 0.854, 0.790

### CC(C)[C@@H]1CCC[C@H](C)N1, C9H19N

Vibrational wavenumbers, cm⁻¹: 51, 113, 157, 170, 225, 230, 239, 274, 317, 345, 388, 413, 434, 449, 495, 517, 564, 785, 816, 839, 875, 897, 921, 929, 960, 975, 977, 998, 1028, 1081, 1102, 1119, 1139, 1168, 1188, 1191, 1205, 1220, 1255, 1293, 1306, 1339, 1342, 1357, 1369, 1371, 1386, 1399, 1406, 1412, 1418, 1423, 1474, 1484, 1486, 1492, 1500, 1503, 1506, 1509, 1518, 1534, 2883, 2910, 3020, 3026, 3028, 3028, 3030, 3032, 3034, 3075, 3082, 3097, 3098, 3104, 3106, 3111, 3121, 3127, 3534
Zero-point energy: 170.6 kcal/mol
Entropy at 298.15 K (vibrations below 60 cm^-1 counted as 60): 422.4 J/(mol K)
Rotational constants (GHz): 2.097, 0.897, 0.665